## Conformers of N/C=N\CS (computed, isolated molecules, atoms numbered as in the SMILES, hydrogens last, ±0.1 kcal/mol)

| conformer | shape | ΔE (kcal/mol) |
| --- | --- | --- |
| 1 | H6-N1-C2-N3 168°; C2-N3-C4-S5 -69°; N3-C4-S5-H11 -49° | 0.00 |
| 2 | H6-N1-C2-N3 28°; C2-N3-C4-S5 -73°; N3-C4-S5-H11 174° | 1.45 |
| 3 | H6-N1-C2-N3 -19°; C2-N3-C4-S5 -80°; N3-C4-S5-H11 57° | 2.23 |
| 4 | H6-N1-C2-N3 -17°; C2-N3-C4-S5 173°; N3-C4-S5-H11 57° | 3.13 |
| 5 | H6-N1-C2-N3 165°; C2-N3-C4-S5 -179°; N3-C4-S5-H11 -178° | 3.89 |